# Proton affinities, computed (isolated molecules, 298.15 K, ±1.9 kJ/mol)

## CC1CCCC(F)O1

ion formed	atom	proton affinity (kJ/mol)
CC1CCCC(F)[OH+]1	O	807.6

## CC1CCCC(N)O1

ion formed	atom	proton affinity (kJ/mol)
CC1CCCC([NH3+])O1	N	915.9

## CC1CCCCO1

ion formed	atom	proton affinity (kJ/mol)
CC1CCCC[OH+]1	O	840.9